# Geometry, computed (isolated molecules, Å, at the energy minimum)

40
C14H16N2O6S2
H 2.57 0.31 -3.17
H 2.08 0.63 3.53
H -4.07 -1.34 1.23
H 2.35 2.02 -3.53
C 1.74 0.20 -0.36
C -1.13 -0.41 -0.28
N -2.17 2.76 1.29
C 2.00 2.59 -0.90
H 3.59 -0.04 2.95
H -0.00 1.92 -2.76
O 1.84 0.41 1.00
H 1.56 3.44 -1.42
C -2.22 -1.19 0.17
S -2.26 -2.89 -0.34
H 2.97 2.36 -1.34
C 2.55 -0.27 3.15
O -3.58 -3.38 -0.07
C -1.06 0.92 0.07
C 1.06 1.40 -1.03
C -1.14 -3.68 0.77
C 1.85 1.06 -3.46
O 1.42 -1.73 1.60
O 2.20 -0.75 -0.91
H -0.39 -0.89 -0.90
C -3.24 -0.70 0.94
H 0.11 0.19 -2.55
C 1.89 -0.67 1.87
H -0.16 -3.23 0.68
N -3.20 3.01 2.00
H 2.47 -1.08 3.86
H -1.53 -3.58 1.79
H 1.47 0.81 -4.45
C -2.10 1.45 0.87
S -4.20 1.64 2.21
O -1.71 -2.96 -1.65
C 0.68 1.12 -2.48
H 2.13 2.84 0.15
O -0.09 1.80 -0.27
H -1.12 -4.73 0.48
C -3.16 0.65 1.29
SMILES: CC[C@@](C)(Oc1cc(S(C)(=O)=O)cc2snnc12)C(=O)OC(C)=O